Electron affinities of radicals (calculated, gas phase, 298.15 K, machine-learned potential, ±2 kJ/mol)

radical	anion	electron affinity (kJ/mol)
[CH2]S(=O)(=O)Oc1ccc(C(N)=O)cc1	[CH2-]S(=O)(=O)Oc1ccc(C(N)=O)cc1	288.5
[CH2]S(=O)(=O)Oc1ccc(C(=O)O)cc1	[CH2-]S(=O)(=O)Oc1ccc(C(=O)O)cc1	293.4
CS(=O)(=O)Oc1ccc(C([NH])=O)cc1	CS(=O)(=O)Oc1ccc(C([NH-])=O)cc1	328.2
CS(=O)(=O)Oc1ccc(C([O])=O)cc1	CS(=O)(=O)Oc1ccc(C(=O)[O-])cc1	383.1
COc1ccc(OP([O])(=O)O)cc1	COc1ccc(OP(=O)([O-])O)cc1	392.5
COc1ccc(P([O])(=O)O)cc1	COc1ccc(P(=O)([O-])O)cc1	412.8